Geometry (computed, isolated molecules, Å, at the energy minimum)

33
C10H19FN2S
C -0.5469 -1.3031 2.6319
H -1.4957 -1.7789 2.3640
H -0.7014 -0.2287 2.6907
C 0.2954 -1.1223 0.3767
C -1.2932 1.1573 0.4981
H 1.9521 -0.1604 -2.4048
C 0.8415 -3.0283 1.7307
N 0.5221 -1.6063 1.6897
H 1.0989 2.4718 -3.0460
H 2.4277 0.6644 -0.9149
H -0.6553 2.2204 -3.1993
H -1.9819 2.2462 -1.2581
H -1.1719 3.2914 -0.0765
H 2.4119 -1.5015 0.0235
C -1.1491 2.3071 -0.5460
C 1.5201 -1.2956 -0.5631
N 0.1394 2.1018 -1.2337
H 1.3333 -2.1471 -1.2144
C 0.1365 2.6570 -2.5715
S -2.8062 0.1703 0.2437
C 0.3128 0.6646 -1.1898
H -0.0180 -3.6536 1.4673
H -3.6351 1.2025 0.4480
H -0.0175 3.7339 -2.5249
H 1.1616 -3.2836 2.7391
H -0.4254 0.1533 -1.8319
H -0.2441 -1.6540 3.6170
H 0.7811 0.8631 0.8394
C -0.0023 0.3660 0.2587
H 1.6558 -3.2548 1.0477
H -1.3305 1.5527 1.5096
F -0.7879 -1.8268 -0.2317
C 1.6725 0.0213 -1.3690
SMILES: CN1C[C@@H](S)[C@@H]2[C@@H]1CC[C@@]2(F)N(C)C

33
C10H19FN2S
C -1.2191 0.3374 0.2548
C 0.6050 -0.9180 -1.4710
F -2.1926 1.1445 -0.4140
H 1.2077 2.2900 1.6673
H 0.3243 2.7161 0.1879
H 3.6428 1.7851 0.2474
C -0.6834 1.2073 1.4130
C -0.0172 0.2412 -0.6999
H -1.4533 1.8884 1.7673
N 2.1832 0.8711 -0.9233
H 2.7702 -0.9959 -1.7955
C 3.5368 0.9217 -0.4080
H 1.9202 0.1080 -2.8831
H -0.3919 0.5513 2.2338
H 3.8047 0.0170 0.1569
H -2.2827 -0.3264 2.6345
C 1.1691 0.7353 0.1011
H -0.2020 1.0191 -1.4473
H -2.7679 -2.5712 -0.1286
H 0.0456 -1.2018 -2.3594
H -1.8114 -1.6674 -1.2994
H -0.1162 -2.2894 0.3397
H -3.6269 -0.1123 1.4946
H -3.3850 -1.0408 -0.7856
C 0.5786 1.9021 0.8681
H 4.2415 1.0369 -1.2300
S 0.9387 -2.4165 -0.4800
H -3.1428 -1.7332 2.0203
C -2.4878 -1.5714 -0.4555
C -2.7723 -0.7436 1.7599
H 1.4533 -0.0355 0.8369
C 1.9594 -0.2643 -1.8579
N -1.8286 -0.8848 0.6547
SMILES: CN1C[C@@H](S)[C@@H]2[C@@H]1CC[C@]2(F)N(C)C

33
C10H19FN2S
H -2.6493 0.0530 0.7546
H -0.1880 0.3088 2.8717
C -0.7676 0.2920 -0.2086
N 0.8506 2.1811 -0.1813
C 2.2366 2.6286 -0.2019
H 1.0920 -1.9064 -0.1824
C -1.4787 -1.6775 1.0118
H 1.0840 -1.9864 -1.9458
H 0.1408 4.0335 0.4151
F 1.1969 0.3101 1.2050
S -1.4727 0.5962 2.6508
H -2.1162 -3.9679 -0.3009
H 2.7821 2.1545 -1.0125
C -1.3474 -3.3507 -0.7633
C -0.6785 -1.0123 -1.0608
C 0.6925 0.7815 -0.0603
N -1.5684 -1.9668 -0.4066
H 0.4197 2.9228 1.7707
H 2.5434 -0.0457 -0.8419
C 0.8143 -1.3691 -1.0907
H 2.7554 2.4269 0.7417
H -0.5192 -1.9789 1.4614
C -1.6124 -0.1619 1.0171
H -0.3668 -3.7316 -0.4462
H -0.9755 2.6994 0.7181
H 1.3711 0.4772 -2.0664
C 1.4871 -0.0090 -1.0961
H -2.2829 -2.1643 1.5614
C 0.0683 2.9958 0.7366
H -1.0271 -0.8408 -2.0819
H 2.2449 3.7027 -0.3748
H -1.4258 -3.4639 -1.8444
H -1.3032 1.0689 -0.7493
SMILES: CN1C[C@@H](S)[C@@H]2[C@H]1CC[C@@]2(F)N(C)C

26
C6H14N2O3S
C -1.7597 -2.3725 0.1953
C -0.0727 1.7096 0.4033
H 4.0638 1.8464 -0.1171
C -3.1195 -3.0258 -0.0120
H 0.6625 -0.0237 1.2727
H -0.8436 1.9462 -0.3222
O 0.3035 0.2245 -1.9141
H -3.3616 -3.6871 0.8175
H -1.7512 -1.8108 1.1297
C -1.4281 -1.4321 -0.9510
H 4.1432 3.1622 1.0541
O 1.1238 -1.6667 -0.5131
N 0.0005 0.2615 0.5613
H -0.3459 2.1152 1.3721
H -3.9079 -2.2767 -0.0847
H 1.3460 2.3352 -1.0078
S 0.1530 -0.6559 -0.7911
N 1.1587 2.3287 -0.0190
H -2.1557 -0.6253 -1.0456
O 2.0939 1.9042 1.9882
H 3.4202 3.4362 -0.5505
C 3.5431 2.7249 0.2629
H -3.1341 -3.6167 -0.9274
H -1.3750 -1.9585 -1.9054
C 2.2233 2.2874 0.8373
H -0.9806 -3.1305 0.2666
SMILES: CCCS(=O)(=O)NCNC(C)=O

21
C6H9NO4S
C -1.3659 1.8928 -1.3835
O -0.8925 -1.2297 -1.1317
O -0.0715 -1.8051 0.8794
H -0.8394 2.5555 -2.0693
C -0.0540 -1.1469 -0.2672
S -0.5460 1.9531 0.2137
H -1.4722 -3.2407 0.3355
H -1.1351 -3.0237 2.0780
O 2.8511 -0.8774 1.4106
N 2.0071 1.2186 0.7416
H -1.3911 0.8681 -1.7456
H 1.6910 -0.6047 -1.3392
H -2.3727 2.2671 -1.2160
H 1.3621 1.8065 -1.2264
C 1.1864 -0.2999 -0.4241
C -1.2870 -2.5230 1.1298
O -1.1775 0.9486 1.0999
C 2.1660 -0.1473 0.7589
H 2.4062 1.9498 1.3066
H -2.1103 -1.8160 1.1894
C 1.0450 1.2541 -0.3403
SMILES: COC(=O)[C@@H]1C(=O)N[C@@H]1[S@@](C)=O

21
C6H9NO4S
O 1.8685 0.5518 -0.0503
C -0.4884 0.3266 -0.4432
H 2.4160 0.0742 -3.6651
H -0.3472 -2.4136 0.7804
N -1.4245 1.6487 0.8716
C -0.7878 0.3603 1.0657
H 2.8577 1.2400 -2.3860
C -0.7581 -2.2026 1.7672
O -1.4032 2.5470 -1.3107
H -1.2787 -3.0777 2.1463
O 1.1137 0.1452 -2.1292
O -2.3300 -0.4802 3.0217
H 0.0218 -1.8974 2.4622
H 3.0896 -0.4963 -2.1108
C 2.4668 0.2490 -2.5975
H -1.8667 2.2776 1.5217
H 0.0802 0.3680 1.7244
S -1.9723 -0.8849 1.6431
C 0.9645 0.3493 -0.8203
H -1.0420 -0.4119 -1.0200
C -1.1800 1.7271 -0.4712
SMILES: COC(=O)[C@@H]1C(=O)N[C@H]1[S@@](C)=O